Computed vibrations (gas phase, harmonic)

**C#C[C@@H](c1cc(SC)nnn1)[C@@](O)(/C=N/O)O[C@H](C)OC(F)(F)F, C12H13F3N4O4S**

Vibrational wavenumbers, cm⁻¹: 14, 20, 27, 40, 49, 59, 66, 82, 90, 102, 136, 144, 156, 178, 182, 194, 211, 217, 226, 241, 252, 292, 299, 324, 387, 394, 398, 406, 421, 436, 438, 444, 458, 474, 487, 497, 527, 594, 615, 632, 655, 664, 678, 692, 696, 736, 760, 769, 806, 846, 855, 905, 929, 948, 963, 984, 984, 992, 998, 1005, 1015, 1042, 1066, 1099, 1123, 1133, 1165, 1181, 1185, 1193, 1245, 1268, 1277, 1287, 1304, 1331, 1337, 1362, 1371, 1388, 1419, 1426, 1441, 1460, 1465, 1479, 1497, 1499, 1528, 1612, 1709, 2182, 3063, 3067, 3080, 3110, 3152, 3160, 3166, 3174, 3187, 3208, 3461, 3695, 3834
Zero-point energy: 679.0 kJ/mol
Entropy at 298.15 K (vibrations below 60 cm^-1 counted as 60): 696.6 J/(mol K)
Rotational constants (GHz): 0.329, 0.129, 0.125

**C#C[C@@H](c1cc(SC)nnn1)[C@](O)(/C=N/O)O[C@@H](C)OC(F)(F)F, C12H13F3N4O4S**

Vibrational wavenumbers, cm⁻¹: 14, 22, 28, 37, 45, 59, 67, 90, 97, 99, 131, 149, 160, 175, 184, 186, 197, 217, 230, 235, 249, 277, 299, 340, 385, 392, 402, 409, 419, 437, 437, 442, 463, 476, 488, 498, 519, 592, 615, 632, 655, 662, 673, 691, 717, 736, 765, 771, 810, 845, 876, 909, 913, 942, 960, 981, 984, 987, 997, 1006, 1026, 1045, 1060, 1103, 1115, 1126, 1165, 1177, 1184, 1194, 1232, 1268, 1274, 1283, 1327, 1332, 1340, 1363, 1373, 1390, 1418, 1427, 1441, 1458, 1465, 1480, 1496, 1500, 1528, 1614, 1710, 2183, 3065, 3066, 3080, 3110, 3154, 3161, 3165, 3173, 3177, 3209, 3462, 3694, 3834
Zero-point energy: 679.0 kJ/mol
Entropy at 298.15 K (vibrations below 60 cm^-1 counted as 60): 696.3 J/(mol K)
Rotational constants (GHz): 0.423, 0.118, 0.105

**C#C[C@@](c1ccon1)([C@@H](O)F)n1cncn1, C9H7FN4O2**

Vibrational wavenumbers, cm⁻¹: 35, 55, 81, 94, 116, 124, 149, 198, 261, 296, 316, 352, 372, 447, 457, 492, 571, 614, 638, 665, 675, 688, 691, 707, 729, 802, 874, 890, 896, 913, 923, 958, 969, 1002, 1016, 1044, 1067, 1075, 1115, 1156, 1174, 1211, 1236, 1266, 1310, 1325, 1367, 1373, 1391, 1443, 1459, 1481, 1511, 1546, 1602, 2191, 3114, 3276, 3276, 3281, 3305, 3463, 3595
Zero-point energy: 423.0 kJ/mol
Entropy at 298.15 K (vibrations below 60 cm^-1 counted as 60): 483.7 J/(mol K)
Rotational constants (GHz): 0.764, 0.486, 0.436

**C#C[C@@](c1ccon1)([C@H](O)F)n1cncn1, C9H7FN4O2**

Vibrational wavenumbers, cm⁻¹: 4, 47, 91, 101, 110, 121, 133, 200, 272, 295, 319, 342, 373, 445, 462, 492, 578, 609, 644, 664, 672, 682, 695, 698, 724, 795, 883, 887, 890, 914, 923, 956, 969, 1008, 1024, 1054, 1068, 1079, 1112, 1157, 1177, 1198, 1234, 1274, 1307, 1323, 1368, 1370, 1392, 1443, 1466, 1478, 1502, 1544, 1599, 2193, 3124, 3273, 3276, 3290, 3302, 3460, 3619
Zero-point energy: 422.9 kJ/mol
Entropy at 298.15 K (vibrations below 60 cm^-1 counted as 60): 483.3 J/(mol K)
Rotational constants (GHz): 0.759, 0.487, 0.435

**C#C[C@@H](c1cnnnc1F)N(CO)c1ccc(N(C)C)s1, C13H14FN5OS**

Vibrational wavenumbers, cm⁻¹: 22, 27, 33, 51, 59, 75, 85, 107, 125, 137, 151, 180, 194, 213, 226, 254, 265, 282, 310, 317, 361, 387, 393, 417, 429, 452, 491, 528, 555, 557, 579, 592, 605, 641, 656, 676, 685, 697, 730, 741, 775, 802, 853, 877, 907, 941, 954, 972, 999, 1025, 1033, 1065, 1083, 1104, 1117, 1125, 1161, 1168, 1173, 1192, 1203, 1233, 1263, 1281, 1291, 1330, 1344, 1360, 1370, 1383, 1395, 1440, 1442, 1449, 1470, 1496, 1501, 1506, 1518, 1529, 1556, 1582, 1595, 1631, 2167, 2983, 2992, 3024, 3076, 3086, 3094, 3096, 3136, 3142, 3205, 3216, 3238, 3455, 3815
Zero-point energy: 690.9 kJ/mol
Entropy at 298.15 K (vibrations below 60 cm^-1 counted as 60): 624.3 J/(mol K)
Rotational constants (GHz): 0.378, 0.247, 0.199

**C#C[C@@H](c1cnoc1)c1cc2cnncc2nn1, C12H7N5O**

Vibrational wavenumbers, cm⁻¹: 25, 41, 58, 104, 111, 129, 172, 229, 250, 299, 302, 384, 402, 437, 456, 474, 528, 529, 579, 610, 647, 662, 671, 676, 697, 788, 796, 821, 826, 860, 888, 904, 914, 923, 928, 946, 951, 967, 998, 1014, 1036, 1108, 1150, 1172, 1188, 1254, 1270, 1291, 1294, 1298, 1317, 1352, 1396, 1405, 1436, 1468, 1481, 1580, 1627, 1650, 1652, 2182, 3049, 3172, 3194, 3200, 3259, 3279, 3456
Zero-point energy: 455.8 kJ/mol
Entropy at 298.15 K (vibrations below 60 cm^-1 counted as 60): 494.5 J/(mol K)
Rotational constants (GHz): 0.870, 0.251, 0.220